Isomers (computed, isolated molecules, 298.15 K, machine-learned potential, ±0.2 kcal/mol):

C7H15NO2:

{"isomer": "C=C(C)C[C@H](O)[C@@H](O)CN", "relative_enthalpy_kcal_per_mol": 0.1}
{"isomer": "C=C(C)C[C@H](O)[C@H](O)CN", "relative_enthalpy_kcal_per_mol": 0.0}

C13H15NO:

{"isomer": "C#CCC/C(=N/C)c1ccc(OC)cc1", "relative_enthalpy_kcal_per_mol": 0.4}
{"isomer": "C#CCC/C(=N\\C)c1ccc(OC)cc1", "relative_enthalpy_kcal_per_mol": 0.0}

C17H16O:

{"isomer": "C(=C/Cc1ccccc1)/C=C/Oc1ccccc1", "relative_enthalpy_kcal_per_mol": 1.3}
{"isomer": "C(/C=C\\Oc1ccccc1)=C/Cc1ccccc1", "relative_enthalpy_kcal_per_mol": 1.0}
{"isomer": "C(/C=C/Oc1ccccc1)=C\\Cc1ccccc1", "relative_enthalpy_kcal_per_mol": 0.2}
{"isomer": "C(=C/Oc1ccccc1)/C=C/Cc1ccccc1", "relative_enthalpy_kcal_per_mol": 0.0}

C14H17N:

{"isomer": "CC(C)/C=C/C=C\\C=C/c1ccncc1", "relative_enthalpy_kcal_per_mol": 4.1}
{"isomer": "CC(C)/C=C/C=C/C=C\\c1ccncc1", "relative_enthalpy_kcal_per_mol": 2.5}
{"isomer": "CC(C)/C=C/C=C\\C=C\\c1ccncc1", "relative_enthalpy_kcal_per_mol": 1.5}
{"isomer": "CC(C)/C=C/C=C/C=C/c1ccncc1", "relative_enthalpy_kcal_per_mol": 0.0}